# Conformers of O=C(Nc1nn[nH]n1)c1cccnc1, calculated (gas phase, atoms numbered as in the SMILES, hydrogens last, ±0.1 kcal/mol)

{"conformer": "1", "shape": "O1-C2-N3-C4 1°; C2-N3-C4-N5 164°; O1-C2-C9-C10 -20°", "energy_above_the_lowest_kcal_per_mol": 0.00}
{"conformer": "2", "shape": "O1-C2-N3-C4 0°; C2-N3-C4-N5 -171°; O1-C2-C9-C10 -155°", "energy_above_the_lowest_kcal_per_mol": 0.72}
{"conformer": "3", "shape": "O1-C2-N3-C4 -155°; C2-N3-C4-N5 -171°; O1-C2-C9-C10 35°", "energy_above_the_lowest_kcal_per_mol": 1.38}
{"conformer": "4", "shape": "O1-C2-N3-C4 -1°; C2-N3-C4-N5 44°; O1-C2-C9-C10 20°", "energy_above_the_lowest_kcal_per_mol": 1.60}
{"conformer": "5", "shape": "O1-C2-N3-C4 -151°; C2-N3-C4-N5 -179°; O1-C2-C9-C10 -139°", "energy_above_the_lowest_kcal_per_mol": 1.97}